## Heats of reaction (computed, gas phase, 298.15 K, ±2 to 5 kJ/mol)

reaction: type; reaction enthalpy (kJ/mol)
C[Si](C)(C)CC(O)C(O)c1ccc([N+](=O)[O-])cc1 + O[N+](=O)[O-] (nitric acid) ⇌ C[Si](C)(C)CC(O)C(O)c1ccc([N+](=O)[O-])cc1[N+](=O)[O-] + O (water): nitration of the aromatic ring with nitric acid; -100
C[Si](C)(C)CC(O)C(O)c1ccc([N+](=O)[O-])cc1 + O[N+](=O)[O-] (nitric acid) ⇌ C[Si](C)(C)CC(O)C(O)c1ccc([N+](=O)[O-])c([N+](=O)[O-])c1 + O (water): nitration of the aromatic ring with nitric acid; -76
C[Si](C)(C)CC(O)C(O)c1ccc([N+](=O)[O-])cc1 + 3 [H][H] (hydrogen) ⇌ C[Si](C)(C)CC(O)C(O)c1ccc(N)cc1 + 2 O (water): reduction of the nitro group with hydrogen; -459
C[Si](C)(C)CC(O)C(O)c1ccc([N+](=O)[O-])cc1 + ClCl (chlorine) ⇌ C[Si](C)(C)C(Cl)C(O)C(O)c1ccc([N+](=O)[O-])cc1 + Cl (hydrogen chloride): chlorination of a saturated carbon; -121
NC1CCN(C(=O)O)CC1 + CN (methylamine) ⇌ CNC(=O)N1CCC(N)CC1 + O (water): condensation of the acid with methylamine; -10
NC1CCN(C(=O)O)CC1 + ClCl (chlorine) ⇌ NC1(Cl)CCN(C(=O)O)CC1 + Cl (hydrogen chloride): chlorination of a saturated carbon; -157
NC1CCN(C(=O)O)CC1 + ClCl (chlorine) ⇌ NC1CCN(C(=O)O)C(Cl)C1 + Cl (hydrogen chloride): chlorination of a saturated carbon; -136
NC1CCN(C(=O)O)CC1 + CO (methanol) ⇌ COC(=O)N1CCC(N)CC1 + O (water): esterification with methanol; -16
C=CC1(C)CCCCCCC1 + ClCl (chlorine) ⇌ C=CC1(C)CCCCCC(Cl)C1 + Cl (hydrogen chloride): chlorination of a saturated carbon; -136
C=CC1(C)CCCCCCC1 + BrBr (bromine) ⇌ CC1(C(Br)CBr)CCCCCCC1: addition of bromine to the C=C bond; -114
C=CC1(C)CCCCCCC1 + Br (hydrogen bromide) ⇌ CC(Br)C1(C)CCCCCCC1: addition of hydrogen bromide to the C=C bond; -79
C=CC1(C)CCCCCCC1 + Br (hydrogen bromide) ⇌ CC1(CCBr)CCCCCCC1: addition of hydrogen bromide to the C=C bond; -68
NS(=O)(=O)C1OCCCC1NC(=O)Nc1cccc2c1CCCC2 + O (water) ⇌ NC1CCCOC1S(N)(=O)=O + O=C(O)Nc1cccc2c1CCCC2: hydrolysis of the C(=O)-N bond; 20
NS(=O)(=O)C1OCCCC1NC(=O)Nc1cccc2c1CCCC2 + ClCl (chlorine) ⇌ NS(=O)(=O)C1OCCCC1NC(=O)Nc1ccc(Cl)c2c1CCCC2 + Cl (hydrogen chloride): chlorination of the aromatic ring; -117
NS(=O)(=O)C1OCCCC1NC(=O)Nc1cccc2c1CCCC2 + O (water) ⇌ NS(=O)(=O)C1OCCCC1NC(=O)O + Nc1cccc2c1CCCC2: hydrolysis of the C(=O)-N bond; 9
NS(=O)(=O)C1OCCCC1NC(=O)Nc1cccc2c1CCCC2 + ClCl (chlorine) ⇌ NS(=O)(=O)C1OC(Cl)CCC1NC(=O)Nc1cccc2c1CCCC2 + Cl (hydrogen chloride): chlorination of a saturated carbon; -125
C=CC1=NCCO1 + BrBr (bromine) ⇌ BrCC(Br)C1=NCCO1: addition of bromine to the C=C bond; -104
C=CC1=NCCO1 + O (water) ⇌ OCCC1=NCCO1: addition of water to the C=C bond; -45
C=CC1=NCCO1 + O (water) ⇌ CC(O)C1=NCCO1: addition of water to the C=C bond; -46
C=CC1=NCCO1 + Br (hydrogen bromide) ⇌ CC(Br)C1=NCCO1: addition of hydrogen bromide to the C=C bond; -63
CN(C)CCc1cccc(N(C)C)c1 + ClCl (chlorine) ⇌ CN(C)CC(Cl)c1cccc(N(C)C)c1 + Cl (hydrogen chloride): chlorination of a saturated carbon; -123
CN(C)CCc1cccc(N(C)C)c1 + ClCl (chlorine) ⇌ CN(C)CCc1cccc(N(C)CCl)c1 + Cl (hydrogen chloride): chlorination of a saturated carbon; -140
CN(C)CCc1cccc(N(C)C)c1 + ClCl (chlorine) ⇌ CN(C)CCc1cc(N(C)C)ccc1Cl + Cl (hydrogen chloride): chlorination of the aromatic ring; -126
CN(C)CCc1cccc(N(C)C)c1 + O[N+](=O)[O-] (nitric acid) ⇌ CN(C)CCc1cc(N(C)C)ccc1[N+](=O)[O-] + O (water): nitration of the aromatic ring with nitric acid; -130